Enthalpies of isomers (computed, gas phase, 298.15 K)

**C12H15N3O4S2 (±0.013 eV)**

isomer: relative enthalpy (eV)
CO[C@]1(CO)C[C@@H](/C=C\c2nnccc2[N+](=O)[O-])SCS1: 0.160
CO[C@]1(CO)C[C@H](/C=C/c2nnccc2[N+](=O)[O-])SCS1: 0.142
CO[C@]1(CO)C[C@H](/C=C\c2nnccc2[N+](=O)[O-])SCS1: 0.083
CO[C@]1(CO)C[C@@H](/C=C/c2nnccc2[N+](=O)[O-])SCS1: 0.000

**C6H11NO2 (±0.008 eV)**

CC(=O)/C=C(/O)N(C)C: 0.815
CC(=O)/C=C(\O)N(C)C: 0.000

**C13H21BFN2O5PS (±0.015 eV)**

CCO[C@](NB(O)O)(c1sc(C)c(C)c1C(=O)C(N)=O)[P@@](C)CF: 0.189
CCO[C@](NB(O)O)(c1sc(C)c(C)c1C(=O)C(N)=O)[P@](C)CF: 0.000

**C13H12S (±0.03 eV)**

CSc1ccccc1-c1ccccc1: 0.108
Sc1ccccc1Cc1ccccc1: 0.000

**C18H30N2O (±0.04 eV)**

C[C@]1(/N=N/[C@@]23CCCCC[C@]24CCC[C@@H]4C3)CC[C@@H](O)C1: 0.782
CN(C)[C@H]1CC[C@H](Cc2ncco2)[C@H]2CCCCC[C@H]2C1: 0.000

**C11H13NO2 (±0.03 eV)**

CC/C=C/Cc1ccc([N+](=O)[O-])cc1: 3.240
OCC/C=C/C=N/Oc1ccccc1: 2.663
OCC/N=C/C=C/Oc1ccccc1: 1.736
CC(=O)N/C=C\COc1ccccc1: 0.566
CC(=O)OC/C=C/c1ccc(N)cc1: 0.202
N/C=C\C(=O)OCCc1ccccc1: 0.000

**C15H10FNO (±0.012 eV)**

N#Cc1ccc([C@H]2O[C@H]2c2ccc(F)cc2)cc1: 0.063
N#Cc1ccc([C@H]2O[C@@H]2c2ccc(F)cc2)cc1: 0.000

**C4H4ClN3 (±0.016 eV)**

C=Cc1n[nH]nc1Cl: 1.556
Cc1ncnc(Cl)n1: 0.000
Nc1nccnc1Cl: 0.000